## Computed geometry and vibrations of COC(=O)Oc1ncn(C(=O)Nc2csnc2F)n1, C8H6FN5O4S (gas phase, Å, at the energy minimum)

Vibrational wavenumbers, cm⁻¹: 17, 28, 46, 59, 76, 82, 111, 134, 156, 162, 186, 236, 255, 283, 324, 336, 362, 388, 461, 502, 504, 576, 598, 611, 630, 648, 688, 712, 755, 775, 788, 812, 820, 834, 860, 903, 905, 925, 965, 1022, 1040, 1121, 1146, 1192, 1198, 1202, 1230, 1254, 1305, 1315, 1375, 1420, 1453, 1483, 1500, 1507, 1509, 1510, 1583, 1596, 1637, 1803, 1840, 3073, 3160, 3192, 3278, 3288, 3574
Zero-point energy: 102.0 kcal/mol
Entropy at 298.15 K (vibrations below 60 cm^-1 counted as 60): 559.1 J/(mol K)
Rotational constants (GHz): 0.838, 0.134, 0.119

25
COC(=O)Oc1ncn(C(=O)Nc2csnc2F)n1 C8H6FN5O4S
N 0.4657 -0.1436 -0.4857
C 0.8373 -0.7492 4.5805
O 0.2706 0.0054 -2.7917
N 1.4792 1.6029 -1.5201
N 1.1318 0.6368 0.4082
H -3.0571 0.6169 -4.5890
C -0.3844 -2.4351 3.6762
C 0.7124 0.4884 -1.6063
N -0.4716 -2.8471 4.8987
S 0.3548 -1.7833 5.8478
H -2.2110 0.2979 -6.1292
C -0.8024 0.6716 -3.2998
N 0.4696 -0.7580 2.1073
H -1.9859 1.8527 -5.2792
H 0.0181 -1.2502 1.3495
O -1.0283 0.1826 -4.5046
O -1.4124 1.5260 -2.7293
O 1.7636 1.0792 2.5573
C 1.7239 1.6706 -0.2328
H 1.4307 0.1352 4.7266
H 2.3034 2.4126 0.2862
C 1.1637 0.3568 1.7997
F -0.9637 -3.1081 2.6886
C 0.3436 -1.2465 3.4054
C -2.1516 0.7857 -5.1644